Conformers of C=C(/C=C/C(C)=O)[C@@H]1CO1 (computed, isolated molecules, atoms numbered as in the SMILES, hydrogens last, ±0.004 eV)

conformer	shape	energy above the lowest (eV)
1	C1-C2-C3-C4 -175°; C3-C4-C5-C6 1°; C1-C2-C8-C9 77°	0.000
2	C1-C2-C3-C4 -175°; C3-C4-C5-C6 -178°; C1-C2-C8-C9 77°	0.017
3	C1-C2-C3-C4 177°; C3-C4-C5-C6 179°; C1-C2-C8-C9 -44°	0.065
4	C1-C2-C3-C4 179°; C3-C4-C5-C6 2°; C1-C2-C8-C9 -41°	0.075
5	C1-C2-C3-C4 30°; C3-C4-C5-C6 -1°; C1-C2-C8-C9 72°	0.129